Reaction enthalpies from bond strengths, calculated (gas phase, 298.15 K, bond dissociation enthalpies in kcal/mol, ±0.5 kcal/mol):

CC(=O)CNC(=O)CC1CC1 + methane (C) -> CCNC(=O)CC1CC1 + acetaldehyde (CC=O)
Broken: C-C in CC(=O)CNC(=O)CC1CC1 77.7, C-H in methane (C) 104.7
Formed: C-C in CCNC(=O)CC1CC1 83.4, C-H in acetaldehyde (CC=O) 89.1
ΔH = 182.4 - 172.5 = 9.9 kcal/mol